## Bonds broken and formed (computed, gas phase, 298.15 K, bond dissociation enthalpies in kJ/mol, ±3 kJ/mol)

O=C(NCC1CC1)OCC(F)(F)F + ClCl (chlorine) -> ClC1CC1 (chlorocyclopropane) + O=C(NCCl)OCC(F)(F)F: ΔH -75 kJ/mol
  broken: C-C in O=C(NCC1CC1)OCC(F)(F)F 392, Cl-Cl in ClCl (chlorine) 242
  formed: C-Cl in ClC1CC1 (chlorocyclopropane) 384, C-Cl in O=C(NCCl)OCC(F)(F)F 325

O=C(NCC1CC1)OCCc1ccccc1 + F (hydrogen fluoride) -> FC1CC1 (fluorocyclopropane) + CNC(=O)OCCc1ccccc1: ΔH 67 kJ/mol
  broken: C-C in O=C(NCC1CC1)OCCc1ccccc1 391, F-H in F (hydrogen fluoride) 570
  formed: C-F in FC1CC1 (fluorocyclopropane) 501, C-H in CNC(=O)OCCc1ccccc1 393